Torsional profiles (calculated, gas phase, the rest relaxed at each angle, atoms numbered as in the SMILES, hydrogens last, ±0.004 eV)

C#C/C=C/C=N/OC:

C5-N6-O7-C8 angle (degrees),torsional energy (eV)
0,0.245
15,0.263
30,0.313
45,0.373
60,0.398
75,0.365
90,0.313
105,0.254
120,0.186
135,0.116
150,0.055
165,0.014
180,0.000
195,0.014
210,0.055
225,0.116
240,0.186
255,0.254
270,0.313
285,0.365
300,0.398
315,0.373
330,0.313
345,0.263

O=C(O)c1cccnc1:

O1-C2-C4-C5 angle (degrees),torsional energy (eV)
0,0.000
15,0.013
30,0.053
45,0.117
60,0.191
75,0.254
90,0.278
105,0.249
120,0.184
135,0.114
150,0.057
165,0.023
180,0.012
195,0.023
210,0.057
225,0.114
240,0.184
255,0.249
270,0.278
285,0.254
300,0.191
315,0.117
330,0.053
345,0.013